Heats of reaction (computed, gas phase, 298.15 K, ±0.6 kcal/mol):

reaction: type | heat of reaction (kcal/mol) | ΔG (kcal/mol)
SCSCSCCl + hydrogen chloride (Cl) ⇌ CSCSCS + chlorine (ClCl): reverse of the chlorination of a saturated carbon | 26.2 | 25.4
CC(=O)OC(C)(CCl)CN(C)C + hydrogen chloride (Cl) ⇌ CC(=O)OC(C)(C)CN(C)C + chlorine (ClCl): reverse of the chlorination of a saturated carbon | 28.8 | 28.3
CS(=O)C1CCCC(CN)N1 + water (O) ⇌ CSC1CCCC(CN)N1 + hydrogen peroxide (OO): reverse of the oxidation of the sulfur atom with hydrogen peroxide | 50.5 | 49.2
C=Cc1ccncn1 + water (O) ⇌ OCCc1ccncn1: reverse of the loss of water | -9.1 | 2.4
CC(O)(C#N)CNS(=O)(=O)C[N+](=O)[O-] ⇌ CC(=O)CNS(=O)(=O)C[N+](=O)[O-] + hydrogen cyanide (C#N): reverse of the addition of hydrogen cyanide to the carbonyl group | 8.3 | -3.5
C[SiH2]C(F)(F)Cl + hydrogen chloride (Cl) ⇌ C[SiH2]C(F)F + chlorine (ClCl): reverse of the chlorination of a saturated carbon | 32.7 | 31.9